## Conformers (computed, gas phase, atoms numbered as in the SMILES, hydrogens last, ±0.004 eV)

### NCN(C(=O)c1nnc(Br)s1)[C@@H]1CCN[C@H](NC(=O)O)C1

| conformer | shape | energy above the lowest (eV) |
| --- | --- | --- |
| 1 | H22-N1-C2-N3 -157°; N1-C2-N3-C4 -95°; C2-N3-C4-O5 -169°; N3-C4-C6-N7 16°; C2-N3-C12-C13 77°; N3 on C12 equatorial; N17 on C16 equatorial | 0.000 |
| 2 | H22-N1-C2-N3 156°; N1-C2-N3-C4 95°; C2-N3-C4-O5 169°; N3-C4-C6-N7 -18°; C2-N3-C12-C13 46°; N3 on C12 equatorial; N17 on C16 equatorial | 0.051 |
| 3 | H22-N1-C2-N3 159°; N1-C2-N3-C4 97°; C2-N3-C4-O5 176°; N3-C4-C6-N7 -30°; C2-N3-C12-C13 97°; N3 on C12 equatorial; N17 on C16 equatorial | 0.060 |
| 4 | H22-N1-C2-N3 68°; N1-C2-N3-C4 -94°; C2-N3-C4-O5 -166°; N3-C4-C6-N7 17°; C2-N3-C12-C13 77°; N3 on C12 equatorial; N17 on C16 equatorial; hydrogen bond O20-H···N15 1.83 Å | 0.122 |
| 5 | H22-N1-C2-N3 66°; N1-C2-N3-C4 -98°; C2-N3-C4-O5 -167°; N3-C4-C6-N7 23°; C2-N3-C12-C13 -127°; N3 on C12 equatorial; N17 on C16 equatorial | 0.140 |

### NCN(C(=O)n1cnnn1)c1nc2c(s1)CCCCS2

| conformer | shape | energy above the lowest (eV) |
| --- | --- | --- |
| 1 | H21-N1-C2-N3 62°; N1-C2-N3-C4 104°; C2-N3-C4-O5 165°; N3-C4-N6-C7 159°; C2-N3-C11-N12 10° | 0.000 |
| 2 | H21-N1-C2-N3 -62°; N1-C2-N3-C4 -104°; C2-N3-C4-O5 163°; N3-C4-N6-C7 155°; C2-N3-C11-N12 7° | 0.122 |
| 3 | H21-N1-C2-N3 -87°; N1-C2-N3-C4 -93°; C2-N3-C4-O5 162°; N3-C4-N6-C7 155°; C2-N3-C11-N12 8° | 0.165 |
| 4 | H21-N1-C2-N3 -57°; N1-C2-N3-C4 -73°; C2-N3-C4-O5 -2°; N3-C4-N6-C7 -164°; C2-N3-C11-N12 -97° | 0.180 |
| 5 | H21-N1-C2-N3 152°; N1-C2-N3-C4 -90°; C2-N3-C4-O5 163°; N3-C4-N6-C7 154°; C2-N3-C11-N12 6° | 0.204 |

### NCN(CC(F)(F)F)[C@@](N)(c1nnns1)S(=O)(=O)CF

| conformer | shape | energy above the lowest (eV) |
| --- | --- | --- |
| 1 | H21-N1-C2-N3 -72°; N1-C2-N3-C4 -117°; C2-N3-C4-C5 87°; N3-C4-C5-F6 -175°; C2-N3-C9-N10 -149° | 0.000 |
| 2 | H21-N1-C2-N3 51°; N1-C2-N3-C4 -122°; C2-N3-C4-C5 90°; N3-C4-C5-F6 -177°; C2-N3-C9-N10 -158°; hydrogen bond N10-H···O18 2.10 Å | 0.019 |
| 3 | H21-N1-C2-N3 179°; N1-C2-N3-C4 135°; C2-N3-C4-C5 -81°; N3-C4-C5-F6 -62°; C2-N3-C9-N10 43°; hydrogen bond N10-H···O17 2.16 Å; hydrogen bond N10-H···N1 2.05 Å | 0.088 |
| 4 | H21-N1-C2-N3 -36°; N1-C2-N3-C4 -123°; C2-N3-C4-C5 81°; N3-C4-C5-F6 -60°; C2-N3-C9-N10 69°; hydrogen bond N1-H···O18 2.29 Å | 0.182 |
| 5 | H21-N1-C2-N3 155°; N1-C2-N3-C4 95°; C2-N3-C4-C5 -83°; N3-C4-C5-F6 -59°; C2-N3-C9-N10 57°; hydrogen bond N10-H···N1 2.07 Å | 0.189 |